Heats of reaction (computed, isolated molecules, 298.15 K, from a machine-learned potential, ±0.7 kcal/mol):

reaction: heat of reaction (kcal/mol), ΔG (kcal/mol)
CP(C)c1ncco1 + ClCl → CP(C)c1ncc(Cl)o1 + Cl: -25.5, -25.0
CP(C)c1ncco1 + O[N+](=O)[O-] → CP(C)c1ncc([N+](=O)[O-])o1 + O: -23.2, -21.9
CP(C)c1ncco1 + ClCl → CP(CCl)c1ncco1 + Cl: -26.3, -25.7
CP(C)c1ncco1 + O[N+](=O)[O-] → CP(C)c1nc([N+](=O)[O-])co1 + O: -25.2, -24.0
CP(C)c1ncco1 + ClCl → CP(C)c1nc(Cl)co1 + Cl: -26.6, -26.0
CP(C)c1nccs1 + ClCl → CP(C)c1nc(Cl)cs1 + Cl: -28.0, -27.5
CP(C)c1nccs1 + O[N+](=O)[O-] → CP(C)c1nc([N+](=O)[O-])cs1 + O: -26.6, -25.3
CP(C)c1nccs1 + ClCl → CP(C)c1ncc(Cl)s1 + Cl: -24.3, -23.9
CP(C)c1nccs1 + O[N+](=O)[O-] → CP(C)c1ncc([N+](=O)[O-])s1 + O: -23.8, -22.6
CP(C)c1nccs1 + ClCl → CP(CCl)c1nccs1 + Cl: -26.5, -25.8
CP(C)c1ncncn1 + O[N+](=O)[O-] → CP(C)c1ncnc([N+](=O)[O-])n1 + O: -24.0, -22.7
CP(C)c1ncncn1 + ClCl → CP(CCl)c1ncncn1 + Cl: -26.7, -25.9
CP(C)c1ncncn1 + ClCl → CP(C)c1ncnc(Cl)n1 + Cl: -30.4, -29.8
CP(C)c1ncnn1C(=O)O + ClCl → CP(C)c1nc(Cl)nn1C(=O)O + Cl: -26.5, -26.0
CP(C)c1ncnn1C(=O)O + CO → COC(=O)n1ncnc1P(C)C + O: -2.2, -1.1
CP(C)c1ncnn1C(=O)O + ClCl → CP(CCl)c1ncnn1C(=O)O + Cl: -26.6, -25.7
CP(C)c1ncnn1C(=O)O + O[N+](=O)[O-] → CP(C)c1nc([N+](=O)[O-])nn1C(=O)O + O: -20.1, -18.9
CP(C)c1ncnn1C(=O)O + CN → CNC(=O)n1ncnc1P(C)C + O: -11.2, -10.7